Calculated positions (Å), a relaxed molecule. Atoms in no particular order

27
C13H13N
C -1.196 -1.343 1.766
H -0.495 2.923 0.661
H 2.723 0.384 -3.011
C 0.805 3.172 -3.091
C 2.045 1.155 -2.673
N -0.888 -2.241 2.616
H 0.476 -0.055 2.256
C 0.123 2.040 0.484
H 0.944 2.069 1.203
C -0.389 -0.143 1.610
H 2.069 2.220 -4.540
H 1.820 0.304 -0.717
H -0.375 3.899 -1.451
C 0.666 2.101 -0.925
H 0.513 3.976 -3.752
H 0.038 -6.505 1.692
H -2.074 -1.438 1.116
H -2.651 -3.281 2.029
C -1.772 -3.398 2.675
C -1.058 -4.619 2.298
H -1.558 0.671 0.076
C 1.540 1.112 -1.381
H -2.124 -3.500 3.703
C 1.677 2.186 -3.533
C 0.303 3.127 -1.793
C -0.479 -5.622 1.973
C -0.688 0.803 0.712

Bonds of each atom but hydrogen, with their lengths:
C1: N6 1.274, C10 1.455, H17 1.097
C4: H15 1.081, C24 1.389, C25 1.392
C5: H3 1.081, C22 1.388, C24 1.392
N6: C1 1.274, C19 1.457
C8: H2 1.092, H9 1.092, C14 1.511, C27 1.497
C10: C1 1.455, H7 1.083, C27 1.338
C14: C8 1.511, C22 1.396, C25 1.392
C19: N6 1.457, H18 1.097, C20 1.464, H23 1.091
C20: C19 1.464, C26 1.203
C22: C5 1.388, H12 1.083, C14 1.396
C24: C4 1.389, C5 1.392, H11 1.081
C25: C4 1.392, H13 1.083, C14 1.392
C26: H16 1.061, C20 1.203
C27: C8 1.497, C10 1.338, H21 1.086

Double bonds: C1=N6, C10=C27
Triple bond: C20#C26
Aromatic bonds: C4:C24, C4:C25, C5:C22, C5:C24, C14:C22, C14:C25

SMILES: C#CC/N=C/C=C/Cc1ccccc1

Atoms in the order of the SMILES: C26, C20, C19, N6, C1, C10, C27, C8, C14, C25, C4, C24, C5, C22